# Effects of one substituent, computed (gas phase, 298.15 K, ±0.02 eV)

## Bond dissociation enthalpy

substituent,molecule,product,bond dissociation enthalpy (eV)
methoxy,COc1cnccc1S(C)(=O)=O,COc1[c]nccc1S(C)(=O)=O + [H],4.572
dimethylamino,CN(C)c1cnccc1S(C)(=O)=O,CN(C)c1[c]nccc1S(C)(=O)=O + [H],4.581
methylthio,CSc1cnccc1S(C)(=O)=O,CSc1[c]nccc1S(C)(=O)=O + [H],4.593
isopropyl,CC(C)c1cnccc1S(C)(=O)=O,CC(C)c1[c]nccc1S(C)(=O)=O + [H],4.598
amino,CS(=O)(=O)c1ccncc1N,CS(=O)(=O)c1ccn[c]c1N + [H],4.614
vinyl,C=Cc1cnccc1S(C)(=O)=O,C=Cc1[c]nccc1S(C)(=O)=O + [H],4.639
ethyl,CCc1cnccc1S(C)(=O)=O,CCc1[c]nccc1S(C)(=O)=O + [H],4.650
aminomethyl,CS(=O)(=O)c1ccncc1CN,CS(=O)(=O)c1ccn[c]c1CN + [H],4.656
acetyl,CC(=O)c1cnccc1S(C)(=O)=O,CC(=O)c1[c]nccc1S(C)(=O)=O + [H],4.660
formyl,CS(=O)(=O)c1ccncc1C=O,CS(=O)(=O)c1ccn[c]c1C=O + [H],4.669
H,CS(=O)(=O)c1ccncc1,CS(=O)(=O)c1c[c]ncc1 + [H],4.680
mercapto,CS(=O)(=O)c1ccncc1S,CS(=O)(=O)c1ccn[c]c1S + [H],4.682
acetamido,CC(=O)Nc1cnccc1S(C)(=O)=O,CC(=O)Nc1[c]nccc1S(C)(=O)=O + [H],4.684
hydroxy,CS(=O)(=O)c1ccncc1O,CS(=O)(=O)c1ccn[c]c1O + [H],4.690
fluoro,CS(=O)(=O)c1ccncc1F,CS(=O)(=O)c1ccn[c]c1F + [H],4.702
trifluoromethyl,CS(=O)(=O)c1ccncc1C(F)(F)F,CS(=O)(=O)c1ccn[c]c1C(F)(F)F + [H],4.703
methoxycarbonyl,COC(=O)c1cnccc1S(C)(=O)=O,COC(=O)c1[c]nccc1S(C)(=O)=O + [H],4.705
ethynyl,C#Cc1cnccc1S(C)(=O)=O,C#Cc1[c]nccc1S(C)(=O)=O + [H],4.716
bromo,CS(=O)(=O)c1ccncc1Br,CS(=O)(=O)c1ccn[c]c1Br + [H],4.719
nitro,CS(=O)(=O)c1ccncc1[N+](=O)[O-],CS(=O)(=O)c1ccn[c]c1[N+](=O)[O-] + [H],4.750

substituent,molecule,product,bond dissociation enthalpy (eV)
dimethylamino,C#CCC(=O)c1cccc(N(C)C)c1,C#CCC(=O)c1c[c]cc(N(C)C)c1 + [H],4.877
isopropyl,C#CCC(=O)c1cccc(C(C)C)c1,C#CCC(=O)c1c[c]cc(C(C)C)c1 + [H],4.883
methyl,C#CCC(=O)c1cccc(C)c1,C#CCC(=O)c1c[c]cc(C)c1 + [H],4.888
amino,C#CCC(=O)c1cccc(N)c1,C#CCC(=O)c1c[c]cc(N)c1 + [H],4.890
H,C#CCC(=O)c1ccccc1,C#CCC(=O)c1c[c]ccc1 + [H],4.892
methylthio,C#CCC(=O)c1cccc(SC)c1,C#CCC(=O)c1c[c]cc(SC)c1 + [H],4.897
bromo,C#CCC(=O)c1cccc(Br)c1,C#CCC(=O)c1c[c]cc(Br)c1 + [H],4.897
methoxy,C#CCC(=O)c1cccc(OC)c1,C#CCC(=O)c1c[c]cc(OC)c1 + [H],4.898
acetyl,C#CCC(=O)c1cccc(C(C)=O)c1,C#CCC(=O)c1c[c]cc(C(C)=O)c1 + [H],4.900
chloro,C#CCC(=O)c1cccc(Cl)c1,C#CCC(=O)c1c[c]cc(Cl)c1 + [H],4.901
mercapto,C#CCC(=O)c1cccc(S)c1,C#CCC(=O)c1c[c]cc(S)c1 + [H],4.902
hydroxy,C#CCC(=O)c1cccc(O)c1,C#CCC(=O)c1c[c]cc(O)c1 + [H],4.902
carbamoyl,C#CCC(=O)c1cccc(C(N)=O)c1,C#CCC(=O)c1c[c]cc(C(N)=O)c1 + [H],4.903
acetoxy,C#CCC(=O)c1cccc(OC(C)=O)c1,C#CCC(=O)c1c[c]cc(OC(C)=O)c1 + [H],4.904
formyl,C#CCC(=O)c1cccc(C=O)c1,C#CCC(=O)c1c[c]cc(C=O)c1 + [H],4.908
carboxy,C#CCC(=O)c1cccc(C(=O)O)c1,C#CCC(=O)c1c[c]cc(C(=O)O)c1 + [H],4.909
fluoro,C#CCC(=O)c1cccc(F)c1,C#CCC(=O)c1c[c]cc(F)c1 + [H],4.911
methylsulfonyl,C#CCC(=O)c1cccc(S(C)(=O)=O)c1,C#CCC(=O)c1c[c]cc(S(C)(=O)=O)c1 + [H],4.916
trifluoromethyl,C#CCC(=O)c1cccc(C(F)(F)F)c1,C#CCC(=O)c1c[c]cc(C(F)(F)F)c1 + [H],4.920
nitro,C#CCC(=O)c1cccc([N+](=O)[O-])c1,C#CCC(=O)c1c[c]cc([N+](=O)[O-])c1 + [H],4.928

## Hydration of the carbonyl group with O

substituent,molecule,product,reaction enthalpy (eV)
nitro,Cc1cccc(C(=O)C[N+](=O)[O-])c1,Cc1cccc(C(O)(O)C[N+](=O)[O-])c1,-0.352
methylsulfonyl,Cc1cccc(C(=O)CS(C)(=O)=O)c1,Cc1cccc(C(O)(O)CS(C)(=O)=O)c1,-0.320
fluoro,Cc1cccc(C(=O)CF)c1,Cc1cccc(C(O)(O)CF)c1,-0.316
mercapto,Cc1cccc(C(=O)CS)c1,Cc1cccc(C(O)(O)CS)c1,-0.307
carboxy,Cc1cccc(C(=O)CC(=O)O)c1,Cc1cccc(C(O)(O)CC(=O)O)c1,-0.288
methoxy,COCC(=O)c1cccc(C)c1,COCC(O)(O)c1cccc(C)c1,-0.286
carbamoyl,Cc1cccc(C(=O)CC(N)=O)c1,Cc1cccc(C(O)(O)CC(N)=O)c1,-0.262
aminomethyl,Cc1cccc(C(=O)CCN)c1,Cc1cccc(C(O)(O)CCN)c1,-0.251
methylthio,CSCC(=O)c1cccc(C)c1,CSCC(O)(O)c1cccc(C)c1,-0.244
ethynyl,C#CCC(=O)c1cccc(C)c1,C#CCC(O)(O)c1cccc(C)c1,-0.234
vinyl,C=CCC(=O)c1cccc(C)c1,C=CCC(O)(O)c1cccc(C)c1,-0.226
acetoxy,CC(=O)OCC(=O)c1cccc(C)c1,CC(=O)OCC(O)(O)c1cccc(C)c1,-0.225
acetamido,CC(=O)NCC(=O)c1cccc(C)c1,CC(=O)NCC(O)(O)c1cccc(C)c1,-0.219
cyclopropyl,Cc1cccc(C(=O)CC2CC2)c1,Cc1cccc(C(O)(O)CC2CC2)c1,-0.197
trifluoromethyl,Cc1cccc(C(=O)CC(F)(F)F)c1,Cc1cccc(C(O)(O)CC(F)(F)F)c1,-0.190
hydroxymethyl,Cc1cccc(C(=O)CCO)c1,Cc1cccc(C(O)(O)CCO)c1,-0.142
ethyl,CCCC(=O)c1cccc(C)c1,CCCC(O)(O)c1cccc(C)c1,-0.134
methyl,CCC(=O)c1cccc(C)c1,CCC(O)(O)c1cccc(C)c1,-0.132
isopropyl,Cc1cccc(C(=O)CC(C)C)c1,Cc1cccc(C(O)(O)CC(C)C)c1,-0.068
tert-butyl,Cc1cccc(C(=O)CC(C)(C)C)c1,Cc1cccc(C(O)(O)CC(C)(C)C)c1,-0.046